Calculated tautomeric equilibria (isolated molecules, 298.15 K, machine-learned potential, ±0.03 eV):

tautomer A: tautomer B | ΔH (A to B) (eV) | ΔG (A to B) (eV)
NNC1CCCC1Oc1c[nH]c(S)n1: NNC1CCCC1Oc1c[nH]c(=S)[nH]1 | -0.160 | -0.132
NNC1CCCC1Oc1c[nH]c(S)n1: NNC1CCCC1Oc1cnc(S)[nH]1 | 0.222 | 0.208
NNC1CCCCC1CC(=O)c1ccccc1: NNC1CCCCC1C=C(O)c1ccccc1 | 0.432 | 0.414
NNC1CCNC1C(=O)c1cnc(Br)o1: NNC1CCNC1=C(O)c1cnc(Br)o1 | 0.085 | 0.090